## Conformers (calculated, isolated molecules, atoms numbered as in the SMILES, hydrogens last, ±0.004 eV)

### CC(=O)N/C=C\[C@H]1C[C@@H]1OC(F)(F)F

conformer: shape, energy above the lowest (eV)
1: C1-C2-N4-C5 -179°; C2-N4-C5-C6 176°; C5-C6-C7-C8 -138°; C8-C9-O10-C11 -157°; C9-O10-C11-F12 65°, 0.000
2: C1-C2-N4-C5 178°; C2-N4-C5-C6 178°; C5-C6-C7-C8 -131°; C8-C9-O10-C11 88°; C9-O10-C11-F12 177°, 0.050
3: C1-C2-N4-C5 179°; C2-N4-C5-C6 -179°; C5-C6-C7-C8 55°; C8-C9-O10-C11 -156°; C9-O10-C11-F12 -57°, 0.067
4: C1-C2-N4-C5 179°; C2-N4-C5-C6 -179°; C5-C6-C7-C8 57°; C8-C9-O10-C11 85°; C9-O10-C11-F12 -65°, 0.074
5: C1-C2-N4-C5 1°; C2-N4-C5-C6 -179°; C5-C6-C7-C8 -152°; C8-C9-O10-C11 -155°; C9-O10-C11-F12 -54°, 0.120

### CC(=O)N/C=C/[C@H]1C[C@H]1Oc1ccccc1

1: C1-C2-N4-C5 176°; C2-N4-C5-C6 -178°; C5-C6-C7-C8 146°; C8-C9-O10-C11 152°; C9-O10-C11-C12 -5°, 0.000
2: C1-C2-N4-C5 179°; C2-N4-C5-C6 -180°; C5-C6-C7-C8 145°; C8-C9-O10-C11 -82°; C9-O10-C11-C12 -179°, 0.044
3: C1-C2-N4-C5 -178°; C2-N4-C5-C6 178°; C5-C6-C7-C8 140°; C8-C9-O10-C11 -82°; C9-O10-C11-C12 -178°, 0.047
4: C1-C2-N4-C5 -3°; C2-N4-C5-C6 -174°; C5-C6-C7-C8 -122°; C8-C9-O10-C11 165°; C9-O10-C11-C12 179°, 0.088
5: C1-C2-N4-C5 -1°; C2-N4-C5-C6 -179°; C5-C6-C7-C8 144°; C8-C9-O10-C11 -81°; C9-O10-C11-C12 0°, 0.113

### CC(=O)N/C=C\[C@H]1C[C@H]1Oc1ccccc1

1: C1-C2-N4-C5 -176°; C2-N4-C5-C6 -175°; C5-C6-C7-C8 -119°; C8-C9-O10-C11 -80°; C9-O10-C11-C12 178°, 0.000
2: C1-C2-N4-C5 -172°; C2-N4-C5-C6 -176°; C5-C6-C7-C8 -118°; C8-C9-O10-C11 -80°; C9-O10-C11-C12 179°, 0.001
3: C1-C2-N4-C5 -173°; C2-N4-C5-C6 -178°; C5-C6-C7-C8 -158°; C8-C9-O10-C11 152°; C9-O10-C11-C12 36°, 0.019
4: C1-C2-N4-C5 -179°; C2-N4-C5-C6 178°; C5-C6-C7-C8 65°; C8-C9-O10-C11 155°; C9-O10-C11-C12 177°, 0.023
5: C1-C2-N4-C5 178°; C2-N4-C5-C6 -180°; C5-C6-C7-C8 65°; C8-C9-O10-C11 -82°; C9-O10-C11-C12 179°, 0.043

### CC(=O)N/C=C\[C@H]1C[C@@H]1Oc1ccccc1

1: C1-C2-N4-C5 -177°; C2-N4-C5-C6 -178°; C5-C6-C7-C8 -179°; C8-C9-O10-C11 -145°; C9-O10-C11-C12 171°, 0.000
2: C1-C2-N4-C5 178°; C2-N4-C5-C6 178°; C5-C6-C7-C8 -131°; C8-C9-O10-C11 82°; C9-O10-C11-C12 1°, 0.063
3: C1-C2-N4-C5 178°; C2-N4-C5-C6 178°; C5-C6-C7-C8 -131°; C8-C9-O10-C11 83°; C9-O10-C11-C12 177°, 0.063
4: C1-C2-N4-C5 -179°; C2-N4-C5-C6 179°; C5-C6-C7-C8 -135°; C8-C9-O10-C11 -157°; C9-O10-C11-C12 105°, 0.095

### CC(=O)N/C=C/[C@H]1C[C@H]1P(C)C

1: C1-C2-N4-C5 178°; C2-N4-C5-C6 -179°; C5-C6-C7-C8 150°; C8-C9-P10-C11 158°, 0.000
2: C1-C2-N4-C5 180°; C2-N4-C5-C6 -180°; C5-C6-C7-C8 29°; C8-C9-P10-C11 163°, 0.061
3: C1-C2-N4-C5 -1°; C2-N4-C5-C6 179°; C5-C6-C7-C8 150°; C8-C9-P10-C11 -100°, 0.069
4: C1-C2-N4-C5 0°; C2-N4-C5-C6 178°; C5-C6-C7-C8 26°; C8-C9-P10-C11 -99°, 0.111

### CC(=O)N/C=C/[C@H]1C[C@@H]1P(C)C

1: C1-C2-N4-C5 180°; C2-N4-C5-C6 -178°; C5-C6-C7-C8 -97°; C8-C9-P10-C11 97°, 0.000
2: C1-C2-N4-C5 178°; C2-N4-C5-C6 -177°; C5-C6-C7-C8 -96°; C8-C9-P10-C11 -163°, 0.005
3: C1-C2-N4-C5 179°; C2-N4-C5-C6 180°; C5-C6-C7-C8 24°; C8-C9-P10-C11 96°, 0.011
4: C1-C2-N4-C5 0°; C2-N4-C5-C6 178°; C5-C6-C7-C8 26°; C8-C9-P10-C11 94°, 0.066
5: C1-C2-N4-C5 0°; C2-N4-C5-C6 -180°; C5-C6-C7-C8 -100°; C8-C9-P10-C11 94°, 0.066